Enthalpies of isomers (computed, isolated molecules, 298.15 K, from a machine-learned potential, ±0.012 eV):

C13H17NO

| isomer | enthalpy above the lowest of these (eV) |
| --- | --- |
| C=C[C@H](N/C=C\Cc1ccccc1)OC | 0.000 |
| C=C[C@H](N/C=C/Cc1ccccc1)OC | 0.073 |

C14H24BF2NO3S

| isomer | enthalpy above the lowest of these (eV) |
| --- | --- |
| C[C@H](C(F)F)[C@@]1(O[C@H]2CC[C@H]3CC[C@H]3C2)CN[C@@H](B(O)O)S1 | 0.000 |
| C[C@H](C(F)F)[C@@]1(O[C@@H]2CC[C@H]3CC[C@H]3C2)CN[C@@H](B(O)O)S1 | 0.011 |
| C[C@H](C(F)F)[C@@]1(O[C@H]2CC[C@@H]3CC[C@@H]3C2)CN[C@@H](B(O)O)S1 | 0.031 |